Calculated tautomers (isolated molecules, 298.15 K, from a machine-learned potential, ±1.5 kJ/mol)

| tautomer A | tautomer B | ΔH (A to B) (kJ/mol) | ΔG (A to B) (kJ/mol) |
| --- | --- | --- | --- |
| O=CCCC[N+](=O)[O-] | O=[N+]([O-])CCC=CO | 30 | 32 |
| O=CCCC[N+](=O)[O-] | [O-][N+](O)=CCC=CO | 69 | 72 |
| O=CCCC[N+](=O)[O-] | O=CCCC=[N+]([O-])O | 46 | 46 |
| C=CC=CC(N)=O | C=CC=CC(=N)O | 45 | 48 |
| O=Cc1coc(S)n1 | O=Cc1coc(=S)[nH]1 | -13 | -10 |
| CCCSCC(=O)OC | CCCSC=C(O)OC | 82 | 84 |
| Cc1nc(O)co1 | CC1=NC(=O)CO1 | -30 | -29 |
| Cc1nc(O)co1 | C=C1NC(=O)CO1 | 3 | 5 |
| Cc1nc(O)co1 | C=C1NC(O)=CO1 | 125 | 126 |
| Cc1nc(O)co1 | C=C1N=C(O)CO1 | 44 | 47 |